Computed reaction energies (gas phase, 298.15 K, ±0.7 kcal/mol)

reaction	type	heat of reaction (kcal/mol)	Gibbs energy of reaction (kcal/mol)
CC(=O)C=CC(Br)C=O + CO ⇌ COC(C)(O)C=CC(Br)C=O	addition of methanol to the carbonyl group	-6.8	6.6
CC(=O)C=CC(Br)C=O + CO ⇌ COC(O)C(Br)C=CC(C)=O	addition of methanol to the carbonyl group	-14.1	-0.4
CC(=O)C=CC(Br)C=O + OO ⇌ CC(=O)C=CC(Br)C(=O)O + O	oxidation of the C(=O)-H group with hydrogen peroxide	-85.6	-83.0
CC(=O)C=CC(Br)C=O + Br ⇌ CC(=O)CC(Br)C(Br)C=O	addition of hydrogen bromide to the C=C bond	-15.5	-4.5
CC(=O)C=CC(Br)C=O + C#N ⇌ CC(=O)C=CC(Br)C(O)C#N	addition of hydrogen cyanide to the carbonyl group	-14.0	-2.5
CC(=O)C=CC(Br)C=O + Cl ⇌ CC(=O)CC(Cl)C(Br)C=O	addition of hydrogen chloride to the C=C bond	-13.5	-2.4
CC(=O)C=CC(Br)C=O + CN ⇌ CN=CC(Br)C=CC(C)=O + O	imine formation with methylamine	-7.0	-5.5
CC(=O)C=CC(Br)C=O + NO ⇌ CC(C=CC(Br)C=O)=NO + O	oxime formation	-13.0	-11.6
N#Cc1ccc(C(=O)CC(=O)CF)cc1 + CO ⇌ COC(O)(CF)CC(=O)c1ccc(C#N)cc1	addition of methanol to the carbonyl group	-12.1	1.6
N#Cc1ccc(C(=O)CC(=O)CF)cc1 + ClCl ⇌ N#Cc1ccc(C(=O)CC(=O)CF)cc1Cl + Cl	chlorination of the aromatic ring	-26.6	-26.0
N#Cc1ccc(C(=O)CC(=O)CF)cc1 + C#N ⇌ N#Cc1ccc(C(=O)CC(O)(C#N)CF)cc1	addition of hydrogen cyanide to the carbonyl group	-12.9	-1.0
N#Cc1ccc(C(=O)CC(=O)CF)cc1 + CO ⇌ COC(O)(CC(=O)CF)c1ccc(C#N)cc1	addition of methanol to the carbonyl group	-11.4	1.6
N#Cc1ccc(C(=O)CC(=O)CF)cc1 + ClCl ⇌ N#Cc1ccc(C(=O)CC(=O)CF)c(Cl)c1 + Cl	chlorination of the aromatic ring	-24.5	-23.8
N#Cc1ccc(C(=O)CC(=O)CF)cc1 + C ⇌ CCC(=O)c1ccc(C#N)cc1 + O=CCF	exchange of groups with methane	8.4	5.5
N#Cc1ccc(C(=O)CC(=O)CF)cc1 + NO ⇌ N#Cc1ccc(C(=O)CC(CF)=NO)cc1 + O	oxime formation	-12.2	-10.7
N#Cc1ccc(C(=O)CC(=O)CF)cc1 + O ⇌ N#Cc1ccc(C(=O)CC(O)(O)CF)cc1	hydration of the carbonyl group	-9.6	2.6